## Calculated geometry (isolated molecules, Å, at the energy minimum)

51
C16H31NOSSi
C 3.0054 -0.4352 1.5598
C -0.8910 -2.5675 3.1411
C -1.7076 2.9773 2.5962
S -1.4438 0.3348 -1.8489
C -0.1136 0.1146 4.3136
C -1.7158 1.4293 -0.4432
H 0.8604 -1.7805 1.3368
H 0.3587 1.8267 -2.2863
H -3.5430 -0.9308 2.4660
H 1.9615 -1.6142 -0.6908
H 0.1605 -2.8520 3.1903
H 3.0036 -1.4232 2.0302
C 0.5708 -1.2565 -3.8391
O 1.6968 0.0918 1.4897
H -1.6686 2.4670 -0.7745
H 3.4679 -0.5157 0.5732
H -3.2863 -0.7616 4.1992
H -0.4377 -0.2187 5.3017
H -2.0707 3.6745 3.3101
H -0.1975 1.1990 4.2714
H 3.5894 0.2490 2.1692
H 0.2492 -1.5373 -1.0570
H -1.3478 -3.1049 2.3076
H 1.3432 -1.7040 -3.2142
H 1.5725 0.9824 -0.6994
C -0.6386 -0.2420 1.2158
H 2.2314 0.4581 -5.1218
C -0.7941 1.2423 0.7805
Si -1.1363 -0.7126 2.9908
C 0.5927 0.2667 -3.7314
H -0.0998 0.6647 -5.7309
H -3.2153 0.6615 3.1556
H 2.7374 0.3874 -3.4241
H -0.4828 1.9508 -4.5837
H -1.4153 0.4555 -4.5714
C -0.4179 0.8681 -4.7075
C -1.2863 2.1617 1.8131
C 1.0717 -0.9825 -0.6089
H -0.3966 -1.6669 -3.5454
C 0.2982 0.7346 -2.2831
H 0.1954 1.6162 0.5268
H 0.9386 -0.1456 4.1944
N 1.2920 0.2563 -1.3388
H -2.7458 1.2281 -0.1436
H -1.3657 -2.9216 4.0585
H 0.7613 -1.5537 -4.8712
H -1.3386 -0.8280 0.6060
C 1.9850 0.7741 -4.1074
C 0.7569 -0.7875 0.8798
C -2.9649 -0.3952 3.2221
H 2.0207 1.8652 -4.0775

Structure: C#C[C@@H]1CS[C@H](C(C)(C)C)NC[C@@H](OC)[C@H]1[Si](C)(C)C

25
C11H10FNO2
C -1.3579 -2.0467 -1.2850
C -1.4952 0.5766 -0.3574
H -3.2502 0.7489 -1.6075
C 2.9207 -0.4321 -0.6452
O -0.3397 2.0092 2.4152
H -1.3250 -3.0588 -1.6593
O -0.3875 -0.1055 3.1545
C 1.4872 1.3120 0.3755
C 0.5924 0.2609 1.0338
H 1.1971 -0.5850 1.3625
C -0.0774 0.8449 2.2558
H 0.8907 2.1876 0.1240
C -2.3578 -1.1901 -1.7040
C 2.1573 0.7910 -0.8973
H 1.4087 0.5667 -1.6575
C -0.4706 -0.2606 0.0872
C -2.4487 0.1164 -1.2566
N 3.4895 -1.4090 -0.4015
F -3.2745 -1.6394 -2.5752
C -0.4127 -1.5707 -0.3821
H 2.2476 1.6338 1.0872
H 0.3813 -2.2247 -0.0468
H -0.8499 0.3382 3.8771
H 2.8303 1.5428 -1.3061
H -1.5555 1.5936 0.0088

Structure: N#CCC[C@@H](C(=O)O)c1ccc(F)cc1

23
C7H14N2
H -2.0156 1.5967 1.5844
C 0.5390 -0.0666 -0.8622
H -2.2227 1.4727 -0.1552
C 1.6058 -0.6657 0.0761
H -0.0016 -2.7074 -0.9978
H 1.4314 1.8960 -0.9724
H 1.5811 -2.6055 0.8199
N 0.9545 -1.8221 0.7176
H -0.3697 3.0445 0.3762
H 1.9174 0.0511 0.8383
C 0.4409 1.4555 -0.8391
C -0.7577 -0.7765 -0.4276
C -0.2135 1.9659 0.4396
H -0.1630 1.7804 -1.6913
H 0.4376 1.7868 1.3000
N -1.3974 -0.2005 0.7514
C -1.5383 1.2479 0.6687
C -0.2316 -2.1556 -0.0780
H 2.4963 -0.9459 -0.4925
H -1.4866 -0.7997 -1.2403
H -0.8226 -0.4336 1.5544
H 0.7596 -0.3881 -1.8828
H -0.9432 -2.7304 0.5125

Structure: C1CN[C@@H]2CNC[C@@H]2C1

14
C5H7ClO
C 1.2908 0.5362 -0.1180
H -1.4552 -1.3543 0.6796
C -0.7563 -0.8986 -0.0207
H 1.4386 -0.3886 2.2335
C -1.4835 -0.1315 -1.0280
H 1.8752 -0.2601 -0.5718
Cl 2.4231 1.5269 0.8484
C -2.0613 0.5299 -1.8530
H -0.3342 0.7905 1.2419
H -2.5806 1.1004 -2.5823
H -0.1992 -1.7092 -0.4930
H 0.8670 1.1805 -0.8817
O 0.7616 -0.8857 1.7649
C 0.2139 -0.0363 0.7800

Structure: C#CC[C@@H](O)CCl

15
C4H10S
H 0.9047 1.1709 -0.8023
H -1.2114 0.4202 0.2918
H 1.2707 -0.5576 1.7773
C 0.5875 0.1263 -0.8480
H -0.4176 -1.1832 -2.2471
H -0.6212 -1.2278 0.3167
H 0.7394 1.1147 1.7314
S -0.6204 -0.2948 3.1259
C -0.1207 -0.1374 -2.1689
H 0.5178 0.0947 -3.0196
H -1.0224 0.4697 -2.2512
C -0.3019 -0.1841 0.3491
H -1.5962 0.5815 2.8623
H 1.4969 -0.4764 -0.7891
C 0.3947 0.0833 1.6716

Structure: CCCCS